Tautomeric equilibria (calculated, isolated molecules, 298.15 K, machine-learned potential, ±0.5 kcal/mol)

tautomer A: tautomer B, ΔH (A to B) (kcal/mol), ΔG (A to B) (kcal/mol), B at equilibrium (%)
CC(=O)Oc1cc(S(C)=O)[nH]n1: C=C(O)Oc1cc(S(C)=O)[nH]n1, 23.7, 24.7, <1
CC(=O)Oc1cc(S(C)=O)[nH]n1: CC(=O)Oc1cc(S(C)=O)n[nH]1, 0.9, 1.0, 16
CC(=O)Oc1cc(S(C)=O)[nH]n1: C=C(O)Oc1cc(S(C)=O)n[nH]1, 29.0, 29.1, <1
O=CCSC[N+](=O)[O-]: O=CCSC=[N+]([O-])O, 10.9, 11.2, <1
O=CCSC[N+](=O)[O-]: [O-][N+](O)=CSC=CO, 14.4, 15.0, <1
O=CCSC[N+](=O)[O-]: O=[N+]([O-])CSC=CO, 5.1, 5.1, <1
CC(C)c1cccc(C(=O)C[N+](=O)[O-])c1: CC(C)c1cccc(C(=O)C=[N+]([O-])O)c1, 2.9, 3.8, <1
CC(C)c1cccc(C(=O)C[N+](=O)[O-])c1: CC(C)c1cccc(C(O)=C=[N+]([O-])O)c1, 47.1, 46.5, <1
CC(C)c1cccc(C(=O)C[N+](=O)[O-])c1: CC(C)c1cccc(C(O)=C[N+](=O)[O-])c1, -0.6, 0.3, 37
CC(C)(C)CC(N)C[N+](=O)[O-]: CC(C)(C)CC(N)C=[N+]([O-])O, 12.1, 12.2, <1
NC(=O)N1CC(S)CC1=O: N=C(O)N1CC(S)C=C1O, 39.8, 39.8, <1
NC(=O)N1CC(S)CC1=O: NC(=O)N1CC(S)C=C1O, 21.7, 21.8, <1
NC(=O)N1CC(S)CC1=O: N=C(O)N1CC(S)CC1=O, 18.3, 18.6, <1
NC(=O)CN=CCBr: N=C(O)CN=CCBr, 12.4, 12.7, <1
NC(=O)CN=CCBr: NC(O)=CN=CCBr, 14.2, 14.7, <1
C=CCCC(=O)OC(=O)CCCl: C=CCCC(=O)OC(O)=CCCl, 15.8, 15.8, <1
C=CCCC(=O)OC(=O)CCCl: C=CCC=C(O)OC(O)=CCCl, 40.3, 40.0, <1
C=CCCC(=O)OC(=O)CCCl: C=CCC=C(O)OC(=O)CCCl, 16.6, 16.6, <1
COCC(=O)c1nc(Cl)c[nH]1: COCC(O)=C1N=CC(Cl)=N1, 14.0, 14.2, <1
COCC(=O)c1nc(Cl)c[nH]1: COCC(=O)c1ncc(Cl)[nH]1, 1.8, 1.7, 5
COCC(=O)c1nc(Cl)c[nH]1: COCC(=O)C1N=CC(Cl)=N1, 21.5, 21.5, <1
COCC(=O)c1nc(Cl)c[nH]1: COC=C(O)c1nc(Cl)c[nH]1, 5.7, 6.0, <1